Reaction enthalpies from bond strengths, calculated (gas phase, 298.15 K, bond dissociation enthalpies in kJ/mol, ±2 kJ/mol):

C=CC=CC[SiH3] + chlorine, ClCl -> C=CC=CC([SiH3])Cl + hydrogen chloride, Cl
Broken: C-H in C=CC=CC[SiH3] 335.0, Cl-Cl in chlorine, ClCl 242.0
Formed: C-Cl in C=CC=CC([SiH3])Cl 258.6, H-Cl in hydrogen chloride, Cl 431.1
ΔH = 577.0 - 689.7 = -112.7 kJ/mol

CC#CC=CC1CC1 + chloromethane, CCl -> methane, C + CC#CC=CC1(Cl)CC1
Broken: H-C in CC#CC=CC1CC1 385.8, C-Cl in chloromethane, CCl 349.7
Formed: H-C in methane, C 438.0, C-Cl in CC#CC=CC1(Cl)CC1 308.6
ΔH = 735.5 - 746.6 = -11.1 kJ/mol

CSC1CC(=O)N(C)C1 + hydrogen peroxide, OO -> methanol, CO + CSC1CC(=O)N(O)C1
Broken: C-N in CSC1CC(=O)N(C)C1 390.9, O-O in hydrogen peroxide, OO 209.5
Formed: C-O in methanol, CO 384.1, N-O in CSC1CC(=O)N(O)C1 288.0
ΔH = 600.4 - 672.1 = -71.7 kJ/mol